Calculated isomers (isolated molecules, 298.15 K, from a machine-learned potential, ±0.009 eV)

C5H11NO4S

isomer                         ΔH relative to the lowest isomer listed (eV)
COC(=O)[C@@](N)(O)C[S@](C)=O   0.000
COC(=O)[C@@](N)(O)C[S@@](C)=O  0.004

C8H16BrN

isomer                          ΔH relative to the lowest isomer listed (eV)
CC[C@@H]1C[C@H](Br)CC[C@H]1N    0.000
CC[C@@H]1C[C@@H](Br)CC[C@@H]1N  0.005
CC[C@@H]1C[C@H](Br)CC[C@@H]1N   0.015
CC[C@@H]1C[C@@H](Br)CC[C@H]1N   0.019